Geometry of COc1ccc([C@H]2CC[C@@H](Cl)C2)cc1, C12H15ClO, computed (gas phase, Å, at the energy minimum)

29
COc1ccc([C@H]2CC[C@@H](Cl)C2)cc1
H -0.9288 1.9805 -2.3271
O -1.1315 0.0650 -3.9507
H -1.0564 -0.5445 3.0987
H 0.5408 -1.4257 1.7370
H -0.2742 1.8509 0.0523
H -1.9583 -1.7885 -4.3811
H 1.8116 1.2644 1.2016
H 0.1461 -2.3878 -0.3160
C 1.7440 0.3482 1.7890
H 1.7581 -0.2119 3.8731
C -0.4576 -1.3569 -2.0923
C -1.2149 -1.0870 -4.7642
H -0.5059 -2.2651 -2.6728
H -1.4038 0.7782 1.9994
C -0.6887 1.0308 -1.8708
H -1.5184 -0.7390 -5.7458
C -0.6000 0.2425 2.4976
H 2.6057 -0.2701 1.5446
C -0.0095 -0.2870 0.0474
C -0.7589 -0.1237 -2.6554
C 0.4134 -0.3697 1.4891
C -0.0865 -1.4217 -0.7465
H -0.1541 1.1919 4.4358
H -0.2490 -1.5896 -4.8392
C 1.6438 0.6934 3.2698
C -0.3204 0.9459 -0.5418
H 2.3674 1.4290 3.6125
C 0.2052 1.1692 3.4124
Cl 0.0806 2.8783 2.8435

Rotational constants (GHz): 1.603, 0.273, 0.248